Conformers (calculated, isolated molecules, atoms numbered as in the SMILES, hydrogens last, ±0.004 eV)

C#C[C@@H]1C(=O)OC[C@H]1OC(C)=O:

| conformer | shape | ΔE (eV) |
| --- | --- | --- |
| 1 | C7-C8-O9-C10 -79°; C8-O9-C10-C11 -179° | 0.000 |
| 2 | C7-C8-O9-C10 -171°; C8-O9-C10-C11 179° | 0.014 |
| 3 | C7-C8-O9-C10 -74°; C8-O9-C10-C11 -176° | 0.044 |
| 4 | C7-C8-O9-C10 -73°; C8-O9-C10-C11 -178° | 0.045 |
| 5 | C7-C8-O9-C10 64°; C8-O9-C10-C11 178° | 0.157 |

COC(CC#N)(Cc1ccccc1)OC:

| conformer | shape | ΔE (eV) |
| --- | --- | --- |
| 1 | C1-O2-C3-C4 177°; O2-C3-C4-C5 -66°; O2-C3-C7-C8 169°; C3-C7-C8-C9 78°; O2-C3-O14-C15 -58° | 0.000 |
| 2 | C1-O2-C3-C4 178°; O2-C3-C4-C5 43°; O2-C3-C7-C8 164°; C3-C7-C8-C9 72°; O2-C3-O14-C15 -61° | 0.071 |
| 3 | C1-O2-C3-C4 -175°; O2-C3-C4-C5 -49°; O2-C3-C7-C8 69°; C3-C7-C8-C9 105°; O2-C3-O14-C15 -54° | 0.153 |
| 4 | C1-O2-C3-C4 145°; O2-C3-C4-C5 -67°; O2-C3-C7-C8 172°; C3-C7-C8-C9 77°; O2-C3-O14-C15 52° | 0.154 |
| 5 | C1-O2-C3-C4 -59°; O2-C3-C4-C5 -55°; O2-C3-C7-C8 -177°; C3-C7-C8-C9 89°; O2-C3-O14-C15 -148° | 0.194 |

Clc1cccc(CN[C@@H]2CC[C@@H]3CCNC[C@@H]32)c1:

| conformer | shape | ΔE (eV) |
| --- | --- | --- |
| 1 | C5-C6-C7-N8 49°; C6-C7-N8-C9 69°; C7-N8-C9-C10 179°; C11 on C12 axial; C9 on C17 equatorial | 0.000 |
| 2 | C5-C6-C7-N8 133°; C6-C7-N8-C9 -180°; C7-N8-C9-C10 -179°; C11 on C12 axial; C9 on C17 equatorial | 0.011 |
| 3 | C5-C6-C7-N8 102°; C6-C7-N8-C9 -61°; C7-N8-C9-C10 -67°; C11 on C12 axial; C9 on C17 equatorial | 0.027 |
| 4 | C5-C6-C7-N8 118°; C6-C7-N8-C9 -70°; C7-N8-C9-C10 -150°; C11 on C12 axial; C9 on C17 equatorial | 0.032 |
| 5 | C5-C6-C7-N8 77°; C6-C7-N8-C9 61°; C7-N8-C9-C10 -171°; C11 on C12 axial; C9 on C17 equatorial | 0.043 |